Reaction thermochemistry, calculated (gas phase, 298.15 K, ±3 kJ/mol)

| reaction | type | heat of reaction (kJ/mol) |
| --- | --- | --- |
| CS(=O)(=O)C1CCN(O)C(=O)C1 + chlorine (ClCl) ⇌ CS(=O)(=O)C1CC(=O)N(O)C(Cl)C1 + hydrogen chloride (Cl) | chlorination of a saturated carbon | -128.5 |
| CS(=O)(=O)C1CCN(O)C(=O)C1 + chlorine (ClCl) ⇌ O=C1CC(S(=O)(=O)CCl)CCN1O + hydrogen chloride (Cl) | chlorination of a saturated carbon | -95.7 |
| CS(=O)(=O)C1CCN([N+](=O)[O-])C(=O)C1 + chlorine (ClCl) ⇌ CS(=O)(=O)C1CC(=O)N([N+](=O)[O-])CC1Cl + hydrogen chloride (Cl) | chlorination of a saturated carbon | -113.8 |
| CS(=O)(=O)C1CCN([N+](=O)[O-])C(=O)C1 + chlorine (ClCl) ⇌ CS(=O)(=O)C1CCN([N+](=O)[O-])C(=O)C1Cl + hydrogen chloride (Cl) | chlorination of a saturated carbon | -101.8 |
| CS(=O)(=O)N1CCC(Br)CC1=O + ammonia (N) ⇌ CS(=O)(=O)N1CCC(N)CC1=O + hydrogen bromide (Br) | exchange of bromine for amino | 14.2 |
| CS(=O)(=O)N1CCC(Br)CC1=O ⇌ CS(=O)(=O)N1CC=CCC1=O + hydrogen bromide (Br) | loss of hydrogen bromide | 70.0 |
| CS(=O)(=O)N1CCC(Br)CC1=O + chlorine (ClCl) ⇌ O=C1CC(Br)CCN1S(=O)(=O)CCl + hydrogen chloride (Cl) | chlorination of a saturated carbon | -98.7 |
| CS(=O)(=O)N1CCC(Br)CC1=O ⇌ CS(=O)(=O)N1CCC=CC1=O + hydrogen bromide (Br) | loss of hydrogen bromide | 59.9 |
| CS(=O)(=O)N1CCC(C#N)CC1=O + water (O) ⇌ CS(=O)(=O)N1CCC(C(N)=O)CC1=O | addition of water to the C≡N bond | -82.5 |
| CS(=O)(=O)N1CCC(C#N)CC1=O + methane (C) ⇌ hydrogen cyanide (C#N) + CC1CCN(S(C)(=O)=O)C(=O)C1 | exchange of groups with methane | 27.0 |
| CS(=O)(=O)N1CCC(C#N)CC1=O + chlorine (ClCl) ⇌ CS(=O)(=O)N1CCC(Cl)(C#N)CC1=O + hydrogen chloride (Cl) | chlorination of a saturated carbon | -106.9 |
| CS(=O)(=O)N1CCC(C#N)CC1=O + chlorine (ClCl) ⇌ CS(=O)(=O)N1CC(Cl)C(C#N)CC1=O + hydrogen chloride (Cl) | chlorination of a saturated carbon | -113.8 |